## Bond dissociation enthalpies of CSc1ccc2cc(C(F)(F)F)oc2c1, calculated (isolated molecules, 298.15 K, machine-learned potential, ±3 kJ/mol)

bond,radicals formed,bond dissociation enthalpy (kJ/mol)
C-S,[CH3] + FC(F)(F)c1cc2ccc([S])cc2o1,282
C-S,C[S] + FC(F)(F)c1cc2cc[c]cc2o1,364
C-H,[CH2]Sc1ccc2cc(C(F)(F)F)oc2c1 + [H],395
C-H,CSc1[c]cc2cc(C(F)(F)F)oc2c1 + [H],475
C-H,CSc1c[c]c2cc(C(F)(F)F)oc2c1 + [H],476
C-H,CSc1[c]c2oc(C(F)(F)F)cc2cc1 + [H],482
C-C,CSc1ccc2c[c]oc2c1 + F[C](F)F,482
C-F,CSc1ccc2cc([C](F)F)oc2c1 + [F],494
C-H,CSc1ccc2[c]c(C(F)(F)F)oc2c1 + [H],507